# Electron affinities of radicals, computed (isolated molecules, 298.15 K, from a machine-learned potential, ±0.02 eV)

radical	anion	electron affinity (eV)
[C]#CCC(CC=C)=NO	[C-]#CCC(CC=C)=NO	3.207
C#CCC(CC=C)=N[O]	C#CCC(CC=C)=N[O-]	1.831
C=CCC(=N[O])B(O)O	C=CCC(=N[O-])B(O)O	2.310
C=CCC(=NO)B([O])O	C=CCC(=NO)B([O-])O	3.453
C=CCC(=N[O])C(=C)C	C=CCC(=N[O-])C(=C)C	1.921